Bond dissociation enthalpies (calculated, gas phase, 298.15 K, ±0.5 kcal/mol)

CC(=O)NCOCC#N:

bond	radicals formed	bond dissociation enthalpy (kcal/mol)
C-O	CC(=O)NC[O] + [CH2]C#N	77.6
C-O	[CH2]NC(C)=O + N#CC[O]	86.9
C-C	methyl radical, [CH3] + N#CCOCN[C]=O	91.2
C-H	CC(=O)NCO[CH]C#N + hydrogen atom, [H]	91.6
C-N	acetyl radical, C[C]=O + N#CCOC[NH]	97.7
C-H	CC(=O)N[CH]OCC#N + hydrogen atom, [H]	98.5
C-H	[CH2]C(=O)NCOCC#N + hydrogen atom, [H]	99.2
C-N	CC([NH])=O + [CH2]OCC#N	99.2
N-H	CC(=O)[N]COCC#N + hydrogen atom, [H]	111.0
C-C	[CH2]OCNC(C)=O + [C]#N	117.2

CC(=O)NCOCCN:

bond	radicals formed	bond dissociation enthalpy (kcal/mol)
C-C	[CH2]OCNC(C)=O + [CH2]N	81.3
C-O	[CH2]NC(C)=O + NCC[O]	82.1
C-N	[CH2]COCNC(C)=O + amino radical, [NH2]	86.1
C-O	CC(=O)NC[O] + [CH2]CN	86.9
C-C	methyl radical, [CH3] + NCCOCN[C]=O	87.6
C-H	CC(=O)NCOC[CH]N + hydrogen atom, [H]	93.4
C-H	CC(=O)N[CH]OCCN + hydrogen atom, [H]	94.6
C-H	CC(=O)NCO[CH]CN + hydrogen atom, [H]	95.0
C-N	CC([NH])=O + [CH2]OCCN	95.1
C-N	acetyl radical, C[C]=O + [NH]COCCN	95.9
C-H	[CH2]C(=O)NCOCCN + hydrogen atom, [H]	99.0
N-H	CC(=O)NCOCC[NH] + hydrogen atom, [H]	100.3
N-H	CC(=O)[N]COCCN + hydrogen atom, [H]	107.7

CC(=O)NCOCCO:

bond	radicals formed	bond dissociation enthalpy (kcal/mol)
C-O	[CH2]NC(C)=O + [O]CCO	83.3
C-C	[CH2]OCNC(C)=O + [CH2]O	87.0
C-O	CC(=O)NC[O] + [CH2]CO	88.2
C-C	methyl radical, [CH3] + O=[C]NCOCCO	88.7
C-H	CC(=O)NCOC[CH]O + hydrogen atom, [H]	93.4
C-H	CC(=O)N[CH]OCCO + hydrogen atom, [H]	95.6
C-O	[CH2]COCNC(C)=O + hydroxyl radical, [OH]	96.0
C-N	CC([NH])=O + [CH2]OCCO	96.2
C-H	CC(=O)NCO[CH]CO + hydrogen atom, [H]	96.5
C-N	acetyl radical, C[C]=O + [NH]COCCO	97.0
C-H	[CH2]C(=O)NCOCCO + hydrogen atom, [H]	98.5
O-H	CC(=O)NCOCC[O] + hydrogen atom, [H]	107.0
N-H	CC(=O)[N]COCCO + hydrogen atom, [H]	108.7

CC(=O)NCOCF:

bond	radicals formed	bond dissociation enthalpy (kcal/mol)
C-O	[CH2]NC(C)=O + [O]CF	80.4
C-C	methyl radical, [CH3] + O=[C]NCOCF	89.1
C-O	CC(=O)NC[O] + [CH2]F	94.1
C-N	acetyl radical, C[C]=O + [NH]COCF	96.0
C-H	CC(=O)N[CH]OCF + hydrogen atom, [H]	96.1
C-N	CC([NH])=O + [CH2]OCF	97.0
C-H	[CH2]C(=O)NCOCF + hydrogen atom, [H]	98.5
C-H	CC(=O)NCO[CH]F + hydrogen atom, [H]	100.5
N-H	CC(=O)[N]COCF + hydrogen atom, [H]	109.5
C-F	[CH2]OCNC(C)=O + fluorine atom, [F]	117.0

CC(=O)NCOCN:

bond	radicals formed	bond dissociation enthalpy (kcal/mol)
C-O	[CH2]NC(C)=O + NC[O]	83.0
C-O	CC(=O)NC[O] + [CH2]N	85.3
C-C	methyl radical, [CH3] + NCOCN[C]=O	89.2
C-N	[CH2]OCNC(C)=O + amino radical, [NH2]	90.5
C-H	CC(=O)N[CH]OCN + hydrogen atom, [H]	95.4
C-N	CC([NH])=O + [CH2]OCN	96.2
C-H	CC(=O)NCO[CH]N + hydrogen atom, [H]	97.0
C-N	acetyl radical, C[C]=O + [NH]COCN	97.2
C-H	[CH2]C(=O)NCOCN + hydrogen atom, [H]	98.5
N-H	CC(=O)NCOC[NH] + hydrogen atom, [H]	103.1
N-H	CC(=O)[N]COCN + hydrogen atom, [H]	109.4

CC(=O)OCOCBr:

bond	radicals formed	bond dissociation enthalpy (kcal/mol)
C-Br	[CH2]OCOC(C)=O + bromine atom, [Br]	69.1
C-O	CC(=O)OC[O] + [CH2]Br	84.7
C-O	[CH2]OC(C)=O + [O]CBr	88.0
C-O	CC([O])=O + [CH2]OCBr	89.9
C-C	methyl radical, [CH3] + O=[C]OCOCBr	93.8
C-O	acetyl radical, C[C]=O + [O]COCBr	95.6
C-H	CC(=O)OCO[CH]Br + hydrogen atom, [H]	98.6
C-H	[CH2]C(=O)OCOCBr + hydrogen atom, [H]	98.8
C-H	CC(=O)O[CH]OCBr + hydrogen atom, [H]	99.7

CC(=O)OCOCC#N:

bond	radicals formed	bond dissociation enthalpy (kcal/mol)
C-O	CC(=O)OC[O] + [CH2]C#N	74.4
C-O	CC([O])=O + [CH2]OCC#N	91.2
C-H	CC(=O)OCO[CH]C#N + hydrogen atom, [H]	91.5
C-O	[CH2]OC(C)=O + N#CC[O]	91.7
C-C	methyl radical, [CH3] + N#CCOCO[C]=O	96.8
C-O	acetyl radical, C[C]=O + N#CCOC[O]	97.2
C-H	[CH2]C(=O)OCOCC#N + hydrogen atom, [H]	99.2
C-H	CC(=O)O[CH]OCC#N + hydrogen atom, [H]	100.4
C-C	[CH2]OCOC(C)=O + [C]#N	115.2

CC(=O)OCOCC=O:

bond	radicals formed	bond dissociation enthalpy (kcal/mol)
C-O	CC(=O)OC[O] + [CH2]C=O	76.1
C-C	[CH2]OCOC(C)=O + formyl radical, [CH]=O	80.0
C-H	CC(=O)OCO[CH]C=O + hydrogen atom, [H]	85.1
C-H	CC(=O)OCOC[C]=O + hydrogen atom, [H]	89.1
C-O	[CH2]OC(C)=O + [O]CC=O	89.6
C-O	CC([O])=O + [CH2]OCC=O	90.1
C-C	methyl radical, [CH3] + O=[C]OCOCC=O	94.4
C-O	acetyl radical, C[C]=O + [O]COCC=O	96.5
C-H	[CH2]C(=O)OCOCC=O + hydrogen atom, [H]	99.1
C-H	CC(=O)O[CH]OCC=O + hydrogen atom, [H]	99.5